Deprotonation enthalpies of O=C(C=CCCO)OCc1ccco1, calculated (gas phase, 298.15 K, from a machine-learned potential, ±0.03 eV):

| ion formed | atom | deprotonation enthalpy (eV) |
| --- | --- | --- |
| O=C(C=CCC[O-])OCc1ccco1 | O | 15.883 |